One bond to hydrogen stretched or pressed: calculated positions (Å) and forces (eV/Å, ±0.009); atoms in the order of the SMILES, hydrogens last

molecule,bond,relaxed length (Å),length (Å),"force on H, away from its neighbour (eV/Å)",energy above the relaxed shape (eV)
C=CC[C@@H]1C[C@@H]1Br,C3–H11,1.092,1.419,-4.376,0.974
COCC[C@@H](CO)[S@](C)=O,O7–H21,0.968,1.258,-5.087,1.055
CS(=O)(=O)C/C=C/c1cccs1,C1–H14,1.086,0.957,6.496,0.372
C#CC[C@@H]1C(=O)NC(=O)[C@@H]1NC(C)=O,C3–H16,1.089,1.199,-2.659,0.162

C=CC[C@@H]1C[C@@H]1Br

atom,x (Å),y (Å),z (Å),Fx (eV/Å),Fy (eV/Å),Fz (eV/Å)
C1,2.521,1.198,0.277,0.007,0.042,-0.091
C2,1.302,0.801,0.639,-0.322,0.128,0.106
C3,0.122,0.766,-0.282,-2.427,1.904,1.309
C4,-0.385,-0.642,-0.477,-0.309,0.255,0.166
C5,-1.825,-0.891,-0.853,0.008,-0.017,0.005
C6,-1.323,-1.289,0.498,-0.026,0.000,0.001
Br7,-1.940,-0.350,2.046,-0.024,-0.060,0.046
H8,2.722,1.541,-0.731,-0.002,0.009,0.028
H9,3.346,1.196,0.974,-0.011,-0.026,-0.008
H10,1.128,0.461,1.653,-0.002,-0.017,-0.013
H11,-0.926,1.565,0.245,3.229,-2.448,-1.653
H12,0.396,1.186,-1.252,-0.206,0.170,0.108
H13,0.347,-1.324,-0.892,0.052,0.057,-0.001
H14,-2.465,-0.022,-0.894,0.022,0.009,-0.004
H15,-2.066,-1.677,-1.553,0.007,-0.015,0.003
H16,-1.195,-2.334,0.725,0.002,0.010,-0.003

COCC[C@@H](CO)[S@](C)=O

atom,x (Å),y (Å),z (Å),Fx (eV/Å),Fy (eV/Å),Fz (eV/Å)
C1,1.030,3.279,0.266,-0.027,0.009,-0.010
O2,0.236,2.131,0.073,-0.014,0.018,0.000
C3,0.555,1.120,1.009,0.018,-0.036,-0.007
C4,-0.333,-0.076,0.737,-0.042,0.001,0.005
C5,-0.202,-0.572,-0.698,-0.002,0.030,-0.041
C6,1.254,-0.786,-1.129,0.007,-0.440,0.187
O7,2.000,-1.509,-0.176,-2.248,-4.191,0.988
S8,-1.009,-2.173,-0.989,-0.106,0.395,-0.244
C9,-2.601,-1.876,-0.222,0.028,-0.086,0.039
O10,-0.299,-3.156,-0.114,0.320,-0.306,0.301
H11,0.884,3.693,1.268,0.003,0.004,0.000
H12,0.725,4.015,-0.473,0.008,-0.010,0.006
H13,2.091,3.051,0.133,0.015,-0.007,0.000
H14,0.382,1.486,2.028,-0.003,0.000,0.002
H15,1.610,0.843,0.926,-0.006,-0.008,-0.001
H16,-1.366,0.214,0.933,0.008,0.000,0.004
H17,-0.065,-0.876,1.427,0.023,0.001,0.005
H18,-0.675,0.122,-1.398,-0.033,-0.028,0.003
H19,1.732,0.185,-1.242,0.031,0.067,0.004
H20,1.273,-1.278,-2.107,-0.037,0.022,-0.071
H21,1.369,-2.576,0.041,2.052,4.551,-1.158
H22,-3.063,-1.000,-0.674,0.023,-0.001,-0.013
H23,-2.467,-1.747,0.849,-0.002,0.008,-0.009
H24,-3.203,-2.760,-0.419,-0.017,0.002,0.009

CS(=O)(=O)C/C=C/c1cccs1

atom,x (Å),y (Å),z (Å),Fx (eV/Å),Fy (eV/Å),Fz (eV/Å)
C1,1.828,2.352,-0.694,-5.363,3.020,-0.997
S2,1.139,2.835,0.859,-0.138,0.060,-0.101
O3,-0.127,3.460,0.608,0.024,-0.013,0.041
O4,2.151,3.528,1.601,0.042,0.000,0.017
C5,0.826,1.285,1.690,-0.015,0.002,0.023
C6,-0.198,0.463,0.989,0.016,0.022,0.020
C7,0.068,-0.745,0.476,-0.022,-0.026,-0.027
C8,-0.870,-1.595,-0.234,0.036,0.009,0.021
C9,-0.615,-2.850,-0.729,0.008,-0.017,-0.008
C10,-1.735,-3.432,-1.376,-0.013,-0.003,-0.006
C11,-2.824,-2.609,-1.363,0.020,0.022,0.016
S12,-2.495,-1.128,-0.568,-0.029,-0.003,-0.009
H13,2.008,3.280,-1.233,-0.096,0.013,0.006
H14,2.652,1.890,-0.543,5.593,-3.138,1.032
H15,1.113,1.733,-1.227,-0.063,0.065,-0.005
H16,1.782,0.773,1.793,0.001,-0.002,0.000
H17,0.495,1.612,2.679,0.004,-0.005,-0.017
H18,-1.184,0.903,0.892,-0.005,0.000,-0.001
H19,1.064,-1.161,0.589,0.005,-0.001,0.000
H20,0.346,-3.331,-0.625,-0.003,0.006,0.002
H21,-1.735,-4.411,-1.828,0.004,-0.007,-0.001
H22,-3.801,-2.791,-1.777,-0.008,-0.002,-0.006

C#CC[C@@H]1C(=O)NC(=O)[C@@H]1NC(C)=O

atom,x (Å),y (Å),z (Å),Fx (eV/Å),Fy (eV/Å),Fz (eV/Å)
C1,-1.923,-0.084,2.170,-0.028,-0.023,0.020
C2,-1.097,0.635,1.667,0.124,0.028,-0.022
C3,-0.128,1.500,0.996,2.181,-0.595,0.701
C4,-0.202,1.393,-0.532,0.094,-0.028,0.049
C5,-1.600,1.772,-0.998,-0.014,-0.029,0.024
O6,-2.116,2.856,-0.958,-0.010,0.038,-0.001
N7,-2.222,0.611,-1.442,-0.007,0.007,-0.003
C8,-1.439,-0.517,-1.333,-0.022,-0.015,-0.001
O9,-1.807,-1.659,-1.434,0.005,-0.002,0.000
C10,-0.021,-0.034,-1.077,0.014,-0.010,0.009
N11,0.678,-0.978,-0.256,0.038,0.031,-0.022
C12,2.018,-0.853,-0.071,-0.012,0.023,-0.012
C13,2.692,-1.976,0.671,0.012,0.011,-0.011
O14,2.619,0.127,-0.480,-0.003,-0.031,0.001
H15,-2.647,-0.710,2.631,0.002,0.003,-0.005
H16,0.985,1.222,1.344,-2.466,0.632,-0.769
H17,-0.316,2.537,1.273,0.087,-0.010,0.032
H18,0.525,2.079,-0.958,0.010,0.008,-0.008
H19,-3.207,0.573,-1.655,0.019,0.002,0.001
H20,0.471,0.040,-2.051,0.005,-0.003,-0.004
H21,0.198,-1.829,-0.016,-0.017,-0.026,0.010
H22,3.368,-2.483,-0.014,-0.003,-0.002,0.000
H23,1.986,-2.696,1.078,0.000,-0.007,0.008
H24,3.288,-1.553,1.475,-0.008,-0.003,0.000